Geometry and vibrations, calculated (gas phase, Å, at the energy minimum)

CCC[C@H](CC(C)C)C(=O)OC, C10H20O2

Harmonic vibrations (cm^-1): 44, 51, 61, 73, 82, 94, 154, 163, 190, 214, 234, 249, 256, 272, 290, 324, 354, 405, 429, 510, 544, 626, 743, 786, 834, 840, 876, 912, 918, 934, 973, 982, 1019, 1056, 1061, 1090, 1108, 1143, 1156, 1183, 1186, 1207, 1219, 1249, 1255, 1288, 1306, 1334, 1341, 1359, 1370, 1383, 1398, 1405, 1410, 1418, 1424, 1476, 1480, 1491, 1496, 1496, 1499, 1502, 1508, 1509, 1512, 1515, 1521, 1789, 3008, 3019, 3024, 3024, 3028, 3032, 3035, 3057, 3063, 3065, 3076, 3090, 3096, 3101, 3108, 3110, 3116, 3119, 3144, 3176
Zero-point energy: 181.7 kcal/mol
Entropy at 298.15 K (vibrations below 60 cm^-1 counted as 60): 518.0 J/(mol K)
Rotational constants (GHz): 1.112, 0.560, 0.455

32
CCC[C@H](CC(C)C)C(=O)OC
C -3.258 -2.285 1.250
C -2.045 -1.385 1.434
C -1.609 -0.738 0.127
C -0.413 0.203 0.279
C -0.040 0.841 -1.062
C 1.205 1.726 -1.041
C 1.484 2.250 -2.444
C 1.072 2.879 -0.054
C 0.774 -0.520 0.866
O 1.337 -0.225 1.891
O 1.154 -1.556 0.095
C 2.285 -2.279 0.590
H -4.106 -1.718 0.866
H -3.560 -2.745 2.190
H -3.043 -3.083 0.539
H -1.217 -1.967 1.847
H -2.266 -0.606 2.167
H -2.440 -0.162 -0.289
H -1.362 -1.512 -0.603
H -0.662 0.980 1.002
H 0.099 0.044 -1.797
H -0.894 1.438 -1.398
H 2.057 1.110 -0.734
H 2.395 2.848 -2.466
H 0.661 2.882 -2.784
H 1.596 1.433 -3.158
H 0.191 3.480 -0.290
H 0.982 2.526 0.973
H 1.943 3.531 -0.106
H 2.058 -2.719 1.558
H 2.482 -3.051 -0.145
H 3.141 -1.618 0.695

CCC[C@H](CC(N)=O)C(F)(F)F, C7H12F3NO

Harmonic vibrations (cm^-1): 53, 58, 72, 90, 102, 117, 173, 233, 248, 251, 276, 316, 326, 350, 460, 488, 512, 578, 585, 602, 657, 701, 754, 859, 860, 898, 917, 937, 1016, 1068, 1092, 1105, 1133, 1156, 1166, 1217, 1239, 1280, 1289, 1312, 1321, 1343, 1366, 1395, 1419, 1422, 1441, 1471, 1496, 1504, 1509, 1519, 1631, 1773, 3028, 3035, 3040, 3048, 3072, 3078, 3092, 3098, 3112, 3119, 3605, 3744
Zero-point energy: 121.8 kcal/mol
Entropy at 298.15 K (vibrations below 60 cm^-1 counted as 60): 481.5 J/(mol K)
Rotational constants (GHz): 1.003, 0.669, 0.474

24
CCC[C@H](CC(N)=O)C(F)(F)F
C 0.804 -1.718 -2.358
C 0.283 -0.606 -1.458
C -0.273 -1.165 -0.155
C -0.881 -0.105 0.764
C 0.115 0.976 1.174
C 0.178 2.104 0.160
N 1.365 2.766 0.116
O -0.762 2.409 -0.545
C -1.461 -0.756 1.997
F -0.516 -1.340 2.753
F -2.356 -1.701 1.690
F -2.087 0.132 2.783
H 1.591 -2.286 -1.859
H 0.006 -2.414 -2.617
H 1.215 -1.318 -3.283
H -0.493 -0.037 -1.972
H 1.093 0.097 -1.252
H -1.037 -1.908 -0.387
H 0.523 -1.689 0.383
H -1.717 0.385 0.262
H 1.106 0.547 1.334
H -0.194 1.436 2.114
H 1.412 3.608 -0.429
H 2.086 2.583 0.786

CCC[C@H](CCS(C)(=O)=O)OC, C8H18O3S

Harmonic vibrations (cm^-1): 20, 31, 65, 76, 90, 120, 148, 151, 198, 205, 241, 256, 293, 306, 334, 337, 369, 405, 496, 506, 530, 601, 746, 772, 777, 781, 850, 906, 917, 947, 973, 982, 1031, 1032, 1067, 1104, 1133, 1142, 1154, 1181, 1186, 1205, 1236, 1244, 1276, 1303, 1311, 1332, 1352, 1370, 1374, 1383, 1401, 1419, 1422, 1460, 1464, 1466, 1480, 1494, 1499, 1504, 1508, 1513, 1519, 1525, 2972, 3003, 3025, 3035, 3039, 3059, 3060, 3063, 3064, 3076, 3085, 3109, 3113, 3119, 3132, 3139, 3168, 3175
Zero-point energy: 164.3 kcal/mol
Entropy at 298.15 K (vibrations below 60 cm^-1 counted as 60): 515.3 J/(mol K)
Rotational constants (GHz): 0.987, 0.463, 0.354

30
CCC[C@H](CCS(C)(=O)=O)OC
C 0.356 -2.809 -2.584
C 0.273 -1.359 -2.127
C -0.898 -1.134 -1.179
C -1.138 0.323 -0.824
C 0.078 1.025 -0.221
C 0.518 0.369 1.080
S 1.789 1.349 1.833
C 2.157 0.473 3.321
O 2.950 1.303 0.991
O 1.223 2.618 2.195
O -2.243 0.335 0.065
C -2.798 1.618 0.267
H 0.451 -3.478 -1.728
H 1.213 -2.974 -3.235
H -0.543 -3.095 -3.129
H 0.169 -0.704 -2.996
H 1.210 -1.079 -1.641
H -1.815 -1.516 -1.631
H -0.750 -1.705 -0.259
H -1.412 0.868 -1.738
H 0.899 1.016 -0.938
H -0.160 2.071 -0.031
H -0.311 0.307 1.785
H 0.937 -0.624 0.921
H 2.941 1.042 3.816
H 2.515 -0.522 3.072
H 1.267 0.435 3.943
H -2.140 2.265 0.851
H -3.726 1.478 0.812
H -3.014 2.105 -0.689